# Electron affinities of radicals, computed (isolated molecules, 298.15 K, machine-learned potential, ±0.5 kcal/mol)

{"radical": "CC(C)(C)C1=CC=C(C(N)=O)[N]1", "anion": "CC(C)(C)c1ccc(C(N)=O)[n-]1", "electron_affinity_kcal_per_mol": 62.4}
{"radical": "CC(C)(C)c1ccc(C([NH])=O)[nH]1", "anion": "CC(C)(C)c1ccc(C([NH-])=O)[nH]1", "electron_affinity_kcal_per_mol": 68.5}